Enthalpies of homolysis of C=CBCS(C)=O (computed, isolated molecules, 298.15 K, some bonds left out, from a machine-learned potential, ±0.019 eV):

bond: radicals formed; enthalpy of homolysis (eV)
- C-S: [CH2]BC=C + C[S]=O; 2.038
- C-S: C=CBC[S]=O + methyl radical, [CH3]; 2.346
- C-H: C=CB[CH]S(C)=O + hydrogen atom, [H]; 3.844
- C-H: C=[C]BCS(C)=O + hydrogen atom, [H]; 4.196
- C-H: [CH2]S(=O)CBC=C + hydrogen atom, [H]; 4.390
- B-H: C=C[B]CS(C)=O + hydrogen atom, [H]; 4.534
- C-H: [CH]=CBCS(C)=O + hydrogen atom, [H]; 4.726
- C-B: vinyl radical, [CH]=C + [BH]CS(C)=O; 5.049